# Vibrations of CS/C=C(\O)CC1CCC1, C8H14OS (calculated, isolated molecules, harmonic)

Vibrational wavenumbers, cm⁻¹: 36, 47, 68, 91, 152, 160, 172, 255, 296, 317, 368, 404, 563, 645, 666, 694, 722, 756, 771, 828, 836, 881, 903, 934, 948, 956, 975, 977, 991, 1060, 1083, 1142, 1174, 1186, 1211, 1255, 1261, 1270, 1281, 1293, 1314, 1328, 1353, 1389, 1410, 1474, 1475, 1483, 1489, 1490, 1516, 1678, 3035, 3048, 3057, 3059, 3071, 3084, 3099, 3110, 3115, 3133, 3144, 3147, 3196, 3630
Zero-point energy: 5.639 eV
Entropy at 298.15 K (vibrations below 60 cm^-1 counted as 60): 447.2 J/(mol K)
Rotational constants (GHz): 2.379, 0.536, 0.488